Conformers (calculated, isolated molecules, atoms numbered as in the SMILES, hydrogens last, from a machine-learned potential, ±0.1 kcal/mol)

FC(F)(F)Oc1cc(C(F)(F)F)co1:

conformer	shape	energy above the lowest (kcal/mol)
1	F1-C2-O5-C6 -66°; C2-O5-C6-C7 83°; C7-C8-C9-F10 -58°	0.00
2	F1-C2-O5-C6 -60°; C2-O5-C6-C7 0°; C7-C8-C9-F10 -120°	1.99

FC(F)(F)Oc1cc(/C=N\c2cnno2)c2cccnc2c1:

conformer	shape	energy above the lowest (kcal/mol)
1	F1-C2-O5-C6 62°; C2-O5-C6-C7 178°; C7-C8-C9-N10 130°; C9-N10-C11-C12 149°	0.00
2	F1-C2-O5-C6 -61°; C2-O5-C6-C7 180°; C7-C8-C9-N10 -43°; C9-N10-C11-C12 140°	0.29
3	F1-C2-O5-C6 169°; C2-O5-C6-C7 23°; C7-C8-C9-N10 -41°; C9-N10-C11-C12 135°	0.59

FC(F)(F)Oc1cc(C[C@H]2CCC[C@H]3C[C@H]3C2)c2cnncc2c1:

conformer	shape	energy above the lowest (kcal/mol)
1	F1-C2-O5-C6 62°; C2-O5-C6-C7 178°; C7-C8-C9-C10 -104°; C8-C9-C10-C11 60°	0.00
2	F1-C2-O5-C6 179°; C2-O5-C6-C7 -89°; C7-C8-C9-C10 103°; C8-C9-C10-C11 168°	0.05
3	F1-C2-O5-C6 -65°; C2-O5-C6-C7 -101°; C7-C8-C9-C10 -104°; C8-C9-C10-C11 63°	0.41
4	F1-C2-O5-C6 59°; C2-O5-C6-C7 3°; C7-C8-C9-C10 -103°; C8-C9-C10-C11 65°	0.68
5	F1-C2-O5-C6 -62°; C2-O5-C6-C7 -178°; C7-C8-C9-C10 -76°; C8-C9-C10-C11 172°	0.70